Tautomeric equilibria, calculated (gas phase, 298.15 K, ±0.4 kcal/mol)

tautomer A,tautomer B,ΔH (A to B) (kcal/mol),ΔG (A to B) (kcal/mol),B at equilibrium (%)
COOC(O)=CC#N,COOC(=O)CC#N,-14.3,-14.1,>99
COOC(O)=CC(C)C,COOC(=O)CC(C)C,-22.7,-22.0,>99
COOC(O)=CC(F)F,COOC(=O)CC(F)F,-22.0,-21.5,>99